Calculated conformers (isolated molecules, atoms numbered as in the SMILES, hydrogens last, from a machine-learned potential, ±0.1 kcal/mol):

**CN(C)[C@@H](O)/C=C\C1CCC1**

| conformer | shape | relative energy (kcal/mol) |
| --- | --- | --- |
| 1 | C1-N2-C4-O5 164°; N2-C4-O5-H19 -45°; N2-C4-C6-C7 97°; C6-C7-C8-C9 -124° | 0.00 |
| 2 | C1-N2-C4-O5 62°; N2-C4-O5-H19 56°; N2-C4-C6-C7 129°; C6-C7-C8-C9 -126° | 1.16 |
| 3 | C1-N2-C4-O5 -176°; N2-C4-O5-H19 56°; N2-C4-C6-C7 126°; C6-C7-C8-C9 -119° | 1.17 |
| 4 | C1-N2-C4-O5 63°; N2-C4-O5-H19 -176°; N2-C4-C6-C7 78°; C6-C7-C8-C9 -119° | 1.69 |

**CN(C)[C@@H](O)/C=C/[C@@H]1CO1**

| conformer | shape | relative energy (kcal/mol) |
| --- | --- | --- |
| 1 | C1-N2-C4-O5 -63°; N2-C4-O5-H18 74°; N2-C4-C6-C7 -144°; C6-C7-C8-C9 67° | 0.00 |
| 2 | C1-N2-C4-O5 162°; N2-C4-O5-H18 -43°; N2-C4-C6-C7 -121°; C6-C7-C8-C9 69° | 0.12 |
| 3 | C1-N2-C4-O5 -70°; N2-C4-O5-H18 -44°; N2-C4-C6-C7 103°; C6-C7-C8-C9 72° | 0.28 |
| 4 | C1-N2-C4-O5 73°; N2-C4-O5-H18 -69°; N2-C4-C6-C7 26°; C6-C7-C8-C9 69° | 1.24 |
| 5 | C1-N2-C4-O5 65°; N2-C4-O5-H18 171°; N2-C4-C6-C7 118°; C6-C7-C8-C9 69° | 1.51 |

**CN(C)[C@@H](O)/C=C/[C@H]1CO1**

| conformer | shape | relative energy (kcal/mol) |
| --- | --- | --- |
| 1 | C1-N2-C4-O5 -63°; N2-C4-O5-H18 74°; N2-C4-C6-C7 -143°; C6-C7-C8-C9 152° | 0.00 |
| 2 | C1-N2-C4-O5 -64°; N2-C4-O5-H18 76°; N2-C4-C6-C7 -144°; C6-C7-C8-C9 -71° | 0.91 |
| 3 | C1-N2-C4-O5 -174°; N2-C4-O5-H18 53°; N2-C4-C6-C7 130°; C6-C7-C8-C9 -68° | 1.46 |
| 4 | C1-N2-C4-O5 70°; N2-C4-O5-H18 83°; N2-C4-C6-C7 20°; C6-C7-C8-C9 -68° | 1.61 |
| 5 | C1-N2-C4-O5 -70°; N2-C4-O5-H18 -44°; N2-C4-C6-C7 102°; C6-C7-C8-C9 37° | 2.24 |

**CN(C)[C@@H](O)/C=C\[C@@H]1CO1**

| conformer | shape | relative energy (kcal/mol) |
| --- | --- | --- |
| 1 | C1-N2-C4-O5 163°; N2-C4-O5-H18 -45°; N2-C4-C6-C7 95°; C6-C7-C8-C9 -146° | 0.00 |
| 2 | C1-N2-C4-O5 -52°; N2-C4-O5-H18 -166°; N2-C4-C6-C7 158°; C6-C7-C8-C9 96°; hydrogen bond O5-H···O10 1.99 Å | 0.71 |
| 3 | C1-N2-C4-O5 165°; N2-C4-O5-H18 -48°; N2-C4-C6-C7 95°; C6-C7-C8-C9 83° | 0.90 |

**CN(C)[C@@H](O)/C=C\[C@H]1CO1**

| conformer | shape | relative energy (kcal/mol) |
| --- | --- | --- |
| 1 | C1-N2-C4-O5 -62°; N2-C4-O5-H18 77°; N2-C4-C6-C7 -107°; C6-C7-C8-C9 -61°; hydrogen bond O5-H···O10 1.77 Å | 0.00 |
| 2 | C1-N2-C4-O5 -56°; N2-C4-O5-H18 -157°; N2-C4-C6-C7 -170°; C6-C7-C8-C9 -91°; hydrogen bond O5-H···O10 1.94 Å | 0.75 |
| 3 | C1-N2-C4-O5 -55°; N2-C4-O5-H18 -161°; N2-C4-C6-C7 -175°; C6-C7-C8-C9 -81°; hydrogen bond O5-H···O10 1.93 Å | 0.77 |
| 4 | C1-N2-C4-O5 -63°; N2-C4-O5-H18 -173°; N2-C4-C6-C7 70°; C6-C7-C8-C9 145° | 1.46 |

**CN(C)[C@@H](O)/C=C\N**

| conformer | shape | relative energy (kcal/mol) |
| --- | --- | --- |
| 1 | C1-N2-C4-O5 63°; N2-C4-O5-H16 85°; N2-C4-C6-C7 38°; C6-C7-N8-H19 -156°; hydrogen bond N8-H···N2 2.13 Å | 0.00 |
| 2 | C1-N2-C4-O5 175°; N2-C4-O5-H16 85°; N2-C4-C6-C7 -45°; C6-C7-N8-H19 158°; hydrogen bond N8-H···N2 2.13 Å | 0.55 |
| 3 | C1-N2-C4-O5 65°; N2-C4-O5-H16 81°; N2-C4-C6-C7 -177°; C6-C7-N8-H19 159°; hydrogen bond N8-H···O5 2.18 Å | 0.67 |
| 4 | C1-N2-C4-O5 -74°; N2-C4-O5-H16 -40°; N2-C4-C6-C7 -99°; C6-C7-N8-H19 -155°; hydrogen bond N8-H···O5 2.05 Å | 0.85 |
| 5 | C1-N2-C4-O5 66°; N2-C4-O5-H16 -65°; N2-C4-C6-C7 -105°; C6-C7-N8-H19 -21°; hydrogen bond N8-H···O5 2.03 Å | 1.45 |